**Conformers (computed, gas phase, atoms numbered as in the SMILES, hydrogens last, from a machine-learned potential, ±0.004 eV)**

CCc1cccc2cncc(/N=C/[C@@H]3[C@@H](CCN)CC[C@H]3C#N)c12:

| conformer | shape | ΔE (eV) |
| --- | --- | --- |
| 1 | C1-C2-C3-C4 -95°; C10-C11-N12-C13 58°; N12-C13-C14-C15 113°; C14-C15-C16-C17 48°; C15-C16-C17-N18 -82° | 0.000 |
| 2 | C1-C2-C3-C4 -1°; C10-C11-N12-C13 55°; N12-C13-C14-C15 108°; C14-C15-C16-C17 50°; C15-C16-C17-N18 -82° | 0.028 |
| 3 | C1-C2-C3-C4 95°; C10-C11-N12-C13 -56°; N12-C13-C14-C15 -112°; C14-C15-C16-C17 -176°; C15-C16-C17-N18 178° | 0.033 |
| 4 | C1-C2-C3-C4 -2°; C10-C11-N12-C13 54°; N12-C13-C14-C15 117°; C14-C15-C16-C17 -169°; C15-C16-C17-N18 67° | 0.053 |
| 5 | C1-C2-C3-C4 -95°; C10-C11-N12-C13 57°; N12-C13-C14-C15 119°; C14-C15-C16-C17 -179°; C15-C16-C17-N18 -79° | 0.054 |

CCc1cccc2cncc(/N=C/[C@@H]3[C@H](CCN)CC[C@@H]3C#N)c12:

| conformer | shape | ΔE (eV) |
| --- | --- | --- |
| 1 | C1-C2-C3-C4 94°; C10-C11-N12-C13 -51°; N12-C13-C14-C15 -102°; C14-C15-C16-C17 58°; C15-C16-C17-N18 55° | 0.000 |
| 2 | C1-C2-C3-C4 -97°; C10-C11-N12-C13 -53°; N12-C13-C14-C15 -122°; C14-C15-C16-C17 58°; C15-C16-C17-N18 60° | 0.030 |
| 3 | C1-C2-C3-C4 -98°; C10-C11-N12-C13 -54°; N12-C13-C14-C15 -124°; C14-C15-C16-C17 174°; C15-C16-C17-N18 -178° | 0.054 |
| 4 | C1-C2-C3-C4 97°; C10-C11-N12-C13 51°; N12-C13-C14-C15 -118°; C14-C15-C16-C17 66°; C15-C16-C17-N18 65° | 0.071 |
| 5 | C1-C2-C3-C4 -1°; C10-C11-N12-C13 51°; N12-C13-C14-C15 56°; C14-C15-C16-C17 56°; C15-C16-C17-N18 175° | 0.085 |

CCc1cccc2cncc(/N=C\[C@@H]3[C@@H](CCN)CC[C@@H]3C#N)c12:

| conformer | shape | ΔE (eV) |
| --- | --- | --- |
| 1 | C1-C2-C3-C4 2°; C10-C11-N12-C13 -66°; N12-C13-C14-C15 -131°; C14-C15-C16-C17 -63°; C15-C16-C17-N18 -62° | 0.000 |
| 2 | C1-C2-C3-C4 -100°; C10-C11-N12-C13 -68°; N12-C13-C14-C15 -112°; C14-C15-C16-C17 -172°; C15-C16-C17-N18 177° | 0.012 |
| 3 | C1-C2-C3-C4 102°; C10-C11-N12-C13 81°; N12-C13-C14-C15 -154°; C14-C15-C16-C17 -176°; C15-C16-C17-N18 63° | 0.037 |
| 4 | C1-C2-C3-C4 2°; C10-C11-N12-C13 69°; N12-C13-C14-C15 -173°; C14-C15-C16-C17 -63°; C15-C16-C17-N18 75° | 0.056 |
| 5 | C1-C2-C3-C4 7°; C10-C11-N12-C13 81°; N12-C13-C14-C15 -154°; C14-C15-C16-C17 -65°; C15-C16-C17-N18 -178° | 0.082 |

C=C[C@@H]1C[C@@H](C(=O)OC)CO1:

| conformer | shape | ΔE (eV) |
| --- | --- | --- |
| 1 | C1-C2-C3-C4 -115°; C4-C5-C6-O7 18°; C5-C6-O8-C9 -177° | 0.000 |
| 2 | C1-C2-C3-C4 120°; C4-C5-C6-O7 0°; C5-C6-O8-C9 -179° | 0.016 |
| 3 | C1-C2-C3-C4 116°; C4-C5-C6-O7 27°; C5-C6-O8-C9 -177° | 0.025 |
| 4 | C1-C2-C3-C4 119°; C4-C5-C6-O7 92°; C5-C6-O8-C9 176° | 0.026 |
| 5 | C1-C2-C3-C4 115°; C4-C5-C6-O7 132°; C5-C6-O8-C9 -178° | 0.067 |

C=C[C@@H]1C[C@H](C(=O)OC)CO1:

| conformer | shape | ΔE (eV) |
| --- | --- | --- |
| 1 | C1-C2-C3-C4 114°; C4-C5-C6-O7 -141°; C5-C6-O8-C9 -180° | 0.000 |
| 2 | C1-C2-C3-C4 -119°; C4-C5-C6-O7 -52°; C5-C6-O8-C9 179° | 0.000 |
| 3 | C1-C2-C3-C4 -116°; C4-C5-C6-O7 -86°; C5-C6-O8-C9 -176° | 0.005 |
| 4 | C1-C2-C3-C4 121°; C4-C5-C6-O7 27°; C5-C6-O8-C9 -178° | 0.006 |
| 5 | C1-C2-C3-C4 119°; C4-C5-C6-O7 -42°; C5-C6-O8-C9 178° | 0.014 |

ONC(F)(F)N(O)c1cncnn1:

| conformer | shape | ΔE (eV) |
| --- | --- | --- |
| 1 | H14-O1-N2-C3 -116°; O1-N2-C3-F4 66°; N2-C3-N6-O7 -55°; C3-N6-O7-H16 -110°; C3-N6-C8-C9 -68°; hydrogen bond O7-H···N13 1.90 Å | 0.000 |
| 2 | H14-O1-N2-C3 -115°; O1-N2-C3-F4 -46°; N2-C3-N6-O7 58°; C3-N6-O7-H16 104°; C3-N6-C8-C9 70°; hydrogen bond O7-H···N13 1.92 Å | 0.014 |
| 3 | H14-O1-N2-C3 -112°; O1-N2-C3-F4 -51°; N2-C3-N6-O7 -166°; C3-N6-O7-H16 92°; C3-N6-C8-C9 148°; hydrogen bond N2-H···N13 2.04 Å | 0.038 |
| 4 | H14-O1-N2-C3 112°; O1-N2-C3-F4 169°; N2-C3-N6-O7 -58°; C3-N6-O7-H16 -102°; C3-N6-C8-C9 -72°; hydrogen bond O7-H···N13 1.97 Å | 0.051 |

18
ONC(F)(F)N(O)c1cncnn1 conformer 1, 0.000 eV
O -2.4796 1.5465 1.5562
N -2.0385 0.2609 1.9645
C -0.7773 0.0087 1.3573
F 0.1415 0.8508 1.8460
F -0.4290 -1.2436 1.7231
N -0.7662 0.1461 -0.0845
O -1.7841 -0.6955 -0.5809
C 0.4683 -0.0984 -0.7171
C 1.5774 0.7552 -0.5506
N 2.6875 0.5082 -1.2052
C 2.6601 -0.5733 -2.0094
N 1.6376 -1.3807 -2.2127
N 0.5095 -1.1254 -1.5407
H -2.5029 2.0314 2.3846
H -2.7009 -0.3931 1.5611
H -1.2978 -1.4166 -1.0243
H 1.5340 1.6216 0.0919
H 3.5603 -0.8028 -2.5592

18
ONC(F)(F)N(O)c1cncnn1 conformer 2, 0.014 eV
O -2.5497 -0.4741 2.6857
N -2.3943 -0.2980 1.2857
C -1.0061 -0.2963 0.9948
F -0.2816 0.4784 1.8420
F -0.5094 -1.5363 1.1258
N -0.8214 0.1278 -0.3764
O -1.4065 1.4071 -0.5034
C 0.5259 0.1314 -0.8045
C 1.2466 -1.0609 -1.0042
N 2.4849 -1.0021 -1.4364
C 2.9609 0.2370 -1.6657
N 2.3082 1.3750 -1.5208
N 1.0503 1.3078 -1.0731
H -2.9843 -1.3282 2.7429
H -2.7583 0.6233 1.0731
H -0.6452 2.0178 -0.5229
H 0.8020 -2.0283 -0.8243
H 3.9780 0.3187 -2.0183

18
ONC(F)(F)N(O)c1cncnn1 conformer 3, 0.038 eV
O -3.1699 -1.0168 -0.9009
N -1.9363 -1.0930 -0.1969
C -1.6571 0.2057 0.3048
F -1.7379 1.1837 -0.6281
F -2.5646 0.5161 1.2410
N -0.3532 0.2294 0.9542
O -0.2500 1.4196 1.7083
C 0.7968 0.0905 0.1608
C 2.0080 0.7194 0.5130
N 3.0852 0.5096 -0.2104
C 2.9278 -0.3119 -1.2620
N 1.8116 -0.9162 -1.6265
N 0.7191 -0.7053 -0.8901
H -3.7595 -1.5344 -0.3480
H -1.2246 -1.3254 -0.8846
H -0.5629 1.1560 2.5790
H 2.0750 1.3766 1.3650
H 3.7926 -0.5037 -1.8786

18
ONC(F)(F)N(O)c1cncnn1 conformer 4, 0.051 eV
O -1.4372 -2.8490 -0.8804
N -0.2320 -2.3893 -1.4641
C 0.3305 -1.3905 -0.6312
F 1.5773 -1.1663 -1.1007
F 0.4788 -1.7778 0.6582
N -0.4808 -0.2032 -0.6194
O -0.6094 0.2696 -1.9365
C -0.0586 0.8139 0.2675
C -0.1927 0.6876 1.6629
N 0.1676 1.6815 2.4419
C 0.6442 2.7693 1.8069
N 0.7599 2.9375 0.5028
N 0.3914 1.9214 -0.2840
H -2.1026 -2.5343 -1.4980
H 0.3979 -3.1834 -1.4668
H 0.0150 1.0147 -1.9887
H -0.6024 -0.2053 2.1112
H 0.9531 3.6037 2.4185